Computed positions (Å), relaxed molecules. Atoms in the order of the SMILES, hydrogens last

## CSC1(C)OCCO1

| atom | x (Å) | y (Å) | z (Å) |
| --- | --- | --- | --- |
| C1 | 2.42 | -0.39 | 0.29 |
| S2 | 0.89 | -1.34 | 0.44 |
| C3 | -0.34 | 0.04 | 0.51 |
| C4 | -0.27 | 0.81 | 1.80 |
| O5 | -0.18 | 0.91 | -0.57 |
| C6 | -0.78 | 0.25 | -1.69 |
| C7 | -1.82 | -0.68 | -1.05 |
| O8 | -1.59 | -0.55 | 0.36 |
| H9 | 2.70 | 0.06 | 1.23 |
| H10 | 2.30 | 0.37 | -0.48 |
| H11 | 3.19 | -1.09 | -0.02 |
| H12 | 0.72 | 1.25 | 1.92 |
| H13 | -1.02 | 1.60 | 1.77 |
| H14 | -0.47 | 0.14 | 2.63 |
| H15 | -0.02 | -0.31 | -2.24 |
| H16 | -1.21 | 1.02 | -2.32 |
| H17 | -1.67 | -1.72 | -1.35 |
| H18 | -2.84 | -0.38 | -1.24 |

Bonds of each atom but hydrogen, with their lengths:
C1: S2 1.81, H9 1.08, H10 1.09, H11 1.09
S2: C1 1.81, C3 1.85
C3: S2 1.85, C4 1.50, O5 1.40, O8 1.39
C4: C3 1.50, H12 1.09, H13 1.09, H14 1.09
O5: C3 1.40, C6 1.43
C6: O5 1.43, C7 1.53, H15 1.09, H16 1.08
C7: C6 1.53, O8 1.43, H17 1.09, H18 1.08
O8: C3 1.39, C7 1.43

Angles: C1–S2–C3 100°, S2–C3–C4 113°, S2–C3–O5 111°, S2–C3–O8 106°, C4–C3–O5 110°, C4–C3–O8 111°, O5–C3–O8 107°, C3–O5–C6 106°, O5–C6–C7 104°, C6–C7–O8 104°, C3–O8–C7 107°

## C#CC[C@](N)(O)CCC#N

| atom | x (Å) | y (Å) | z (Å) |
| --- | --- | --- | --- |
| C1 | 2.91 | -1.32 | 1.35 |
| C2 | 1.78 | -0.93 | 1.23 |
| C3 | 0.43 | -0.41 | 1.00 |
| C4 | 0.39 | 0.41 | -0.30 |
| N5 | 0.63 | -0.48 | -1.42 |
| O6 | 1.31 | 1.48 | -0.22 |
| C7 | -0.95 | 1.11 | -0.51 |
| C8 | -2.16 | 0.18 | -0.66 |
| C9 | -2.66 | -0.33 | 0.62 |
| N10 | -3.05 | -0.71 | 1.64 |
| H11 | 3.90 | -1.68 | 1.49 |
| H12 | 0.14 | 0.23 | 1.83 |
| H13 | -0.27 | -1.24 | 0.95 |
| H14 | 0.81 | 0.07 | -2.25 |
| H15 | 1.46 | -1.04 | -1.24 |
| H16 | 2.17 | 1.11 | 0.04 |
| H17 | -0.86 | 1.69 | -1.42 |
| H18 | -1.11 | 1.81 | 0.31 |
| H19 | -2.98 | 0.71 | -1.14 |
| H20 | -1.89 | -0.67 | -1.29 |

Bonds of each atom but hydrogen, with their lengths:
C1: C2 1.20, H11 1.06
C2: C1 1.20, C3 1.46
C3: C2 1.46, C4 1.54, H12 1.09, H13 1.09
C4: C3 1.54, N5 1.45, O6 1.41, C7 1.53
N5: C4 1.45, H14 1.01, H15 1.02
O6: C4 1.41, H16 0.97
C7: C4 1.53, C8 1.53, H17 1.08, H18 1.09
C8: C7 1.53, C9 1.47, H19 1.09, H20 1.09
C9: C8 1.47, N10 1.16
N10: C9 1.16

Angles: C1–C2–C3 176°, C2–C3–C4 110°, C3–C4–N5 109°, C3–C4–O6 110°, C3–C4–C7 113°, N5–C4–O6 114°, N5–C4–C7 109°, O6–C4–C7 103°, C4–C7–C8 115°, C7–C8–C9 113°, C8–C9–N10 179°